Reaction enthalpies from bond strengths, calculated (isolated molecules, 298.15 K, bond dissociation enthalpies in kJ/mol, ±3 kJ/mol)

COC(=O)CCc1cccc(CN)c1 + chloromethane (CCl) → CCc1cccc(CCC(=O)OC)c1 + NCl; broken C-N in COC(=O)CCc1cccc(CN)c1 307.0, C-Cl in chloromethane (CCl) 349.7; formed C-C in CCc1cccc(CCC(=O)OC)c1 325.1, N-Cl in NCl 256.4; ΔH 656.7 - 581.5 = 75.2 kJ/mol

COC(=O)CCc1cccc(Cl)c1 + chloromethane (CCl) → methane (C) + COC(=O)CCc1ccc(Cl)c(Cl)c1; broken H-C in COC(=O)CCc1cccc(Cl)c1 479.7, C-Cl in chloromethane (CCl) 349.7; formed H-C in methane (C) 438.0, C-Cl in COC(=O)CCc1ccc(Cl)c(Cl)c1 404.9; ΔH 829.4 - 842.9 = -13.5 kJ/mol